Enthalpies of isomers, calculated (isolated molecules, 298.15 K)

**C10H14N2O (±2 kJ/mol)**

isomer,ΔH relative to the lowest isomer listed (kJ/mol)
NC[C@@H](Cc1ccccc1)C(N)=O,0.0
NC[C@@H](C[C@@H]1CO1)c1ccncc1,204.9
NC[C@@H](CCc1ccccc1)N=O,282.3
CN(C)C[C@@H](N=O)c1ccccc1,335.5

**C8H11ClO3 (±0.9 kJ/mol)**

isomer,ΔH relative to the lowest isomer listed (kJ/mol)
C=CO[C@@H](/C=C\C(=O)OC)CCl,0.0
C=CO[C@@H](/C=C/C(=O)OC)CCl,0.6

**C5H9NO2 (±1.5 kJ/mol)**

isomer,ΔH relative to the lowest isomer listed (kJ/mol)
CCCC(=O)C(N)=O,0.0
C[C@@H]1C[C@H](N)C(=O)O1,15.3
CO[C@@H]1CCC(=O)N1,35.5
CO/C=C/CC(N)=O,95.0
CC(=O)N[C@@H]1C[C@@H]1O,107.1
COC1(C(N)=O)CC1,120.2
CC(=O)/C=C/OCN,126.8
C=C[C@@H](OC)OC=N,199.0

**C12H22OSi (±1 kJ/mol)**

isomer,ΔH relative to the lowest isomer listed (kJ/mol)
C=C[C@@H](OC/C=C/C1CC1)[Si](C)(C)C,0.0
C=C[C@@H](OC/C=C\C1CC1)[Si](C)(C)C,3.5

**C10H14 (±0.8 kJ/mol)**

isomer,ΔH relative to the lowest isomer listed (kJ/mol)
C=C(C)[C@@H]1CC[C@H]1C#CC,0.0
C=C(C)[C@@H]1CC[C@@H]1C#CC,5.0

**C14H15FO (±3 kJ/mol)**

isomer,ΔH relative to the lowest isomer listed (kJ/mol)
COc1ccc([C@H]2C=C[C@H](CF)C=C2)cc1,0.0
CC(=O)C/C=C(\c1ccc(F)cc1)C1CC1,0.6
O=C[C@@H](/C=C/c1ccc(F)cc1)C1CCC1,20.3
C=C[C@@H](O/C=C\c1ccc(F)cc1)C(=C)C,58.8

**C15H31N3O2Si (±1.3 kJ/mol)**

isomer,ΔH relative to the lowest isomer listed (kJ/mol)
CN(C)[C@@]12CCCO[C@H]1N[C@H](NC(=O)C[Si](C)(C)C)CC2,0.0
CN(C)[C@@]12CCCO[C@@H]1N[C@H](NC(=O)C[Si](C)(C)C)CC2,1.8
CN(C)[C@@]12CCCO[C@H]1N[C@@H](NC(=O)C[Si](C)(C)C)CC2,3.7
CN(C)[C@@]12CCCO[C@@H]1N[C@@H](NC(=O)C[Si](C)(C)C)CC2,18.1

**C11H13NO (±1 kJ/mol)**

isomer,ΔH relative to the lowest isomer listed (kJ/mol)
C=CCC/C(O)=C/c1ccncc1,0.0
C=CCC/C(O)=C\c1ccncc1,7.2